**Effects of one substituent (computed, gas phase, 298.15 K, machine-learned potential, ±0.5 kcal/mol)**

**Bond dissociation enthalpy**

substituent: molecule, product, bond dissociation enthalpy (kcal/mol)
- amino: CN(C)[SiH2]CN, CN(C)[SiH2] + [CH2]N, 75.4
- propynyl: CC#CC[SiH2]N(C)C, [CH2]C#CC + CN(C)[SiH2], 76.1
- trifluoromethoxy: CN(C)[SiH2]COC(F)(F)F, CN(C)[SiH2] + [CH2]OC(F)(F)F, 83.3
- ethyl: CCC[SiH2]N(C)C, [CH2]CC + CN(C)[SiH2], 84.6
- allyl: C=CCC[SiH2]N(C)C, [CH2]CC=C + CN(C)[SiH2], 85.1
- H: C[SiH2]N(C)C, [CH3] + CN(C)[SiH2], 87.7
- trimethylsilyl: CN(C)[SiH2]C[Si](C)(C)C, CN(C)[SiH2] + [CH2][Si](C)(C)C, 88.6

substituent: molecule, product, bond dissociation enthalpy (kcal/mol)
- dimethylamino: CN(C)c1cccc(Br)c1, CN(C)c1[c]ccc(Br)c1 + [H], 111.9
- tert-butyl: CC(C)(C)c1cccc(Br)c1, CC(C)(C)c1[c]ccc(Br)c1 + [H], 112.0
- cyclopropyl: Brc1cccc(C2CC2)c1, Brc1cc[c]c(C2CC2)c1 + [H], 112.8
- methylthio: CSc1cccc(Br)c1, CSc1[c]ccc(Br)c1 + [H], 113.0
- methyl: Cc1cccc(Br)c1, Cc1[c]ccc(Br)c1 + [H], 113.1
- aminomethyl: NCc1cccc(Br)c1, NCc1[c]ccc(Br)c1 + [H], 113.2
- hydroxymethyl: OCc1cccc(Br)c1, OCc1[c]ccc(Br)c1 + [H], 113.3
- benzyl: Brc1cccc(Cc2ccccc2)c1, Brc1cc[c]c(Cc2ccccc2)c1 + [H], 113.3
- H: Brc1ccccc1, Brc1cc[c]cc1 + [H], 113.4
- methoxy: COc1cccc(Br)c1, COc1[c]ccc(Br)c1 + [H], 113.4
- mercapto: Sc1cccc(Br)c1, Sc1[c]ccc(Br)c1 + [H], 113.6
- amino: Nc1cccc(Br)c1, Nc1[c]ccc(Br)c1 + [H], 113.8
- hydroxy: Oc1cccc(Br)c1, Oc1[c]ccc(Br)c1 + [H], 114.0
- methoxycarbonyl: COC(=O)c1cccc(Br)c1, COC(=O)c1[c]ccc(Br)c1 + [H], 114.5
- carboxy: O=C(O)c1cccc(Br)c1, O=C(O)c1[c]ccc(Br)c1 + [H], 114.6
- ethynyl: C#Cc1cccc(Br)c1, C#Cc1[c]ccc(Br)c1 + [H], 114.6
- bromo: Brc1cccc(Br)c1, Brc1[c]ccc(Br)c1 + [H], 114.7
- trifluoromethyl: FC(F)(F)c1cccc(Br)c1, FC(F)(F)c1[c]ccc(Br)c1 + [H], 114.8
- cyano: N#Cc1cccc(Br)c1, N#Cc1[c]ccc(Br)c1 + [H], 115.2
- fluoro: Fc1cccc(Br)c1, Fc1[c]ccc(Br)c1 + [H], 115.9

**Proton affinity**

substituent: molecule, product, proton affinity (kcal/mol)
- fluoro: NC(F)C(=O)NCc1ccccc1, [NH3+]C(F)C(=O)NCc1ccccc1, 210.8
- trifluoromethyl: NC(C(=O)NCc1ccccc1)C(F)(F)F, [NH3+]C(C(=O)NCc1ccccc1)C(F)(F)F, 214.0
- methylsulfonyl: CS(=O)(=O)C(N)C(=O)NCc1ccccc1, CS(=O)(=O)C([NH3+])C(=O)NCc1ccccc1, 215.6
- hydroxy: NC(O)C(=O)NCc1ccccc1, [NH3+]C(O)C(=O)NCc1ccccc1, 216.2
- formyl: NC(C=O)C(=O)NCc1ccccc1, [NH3+]C(C=O)C(=O)NCc1ccccc1, 218.3
- carboxy: NC(C(=O)O)C(=O)NCc1ccccc1, [NH3+]C(C(=O)O)C(=O)NCc1ccccc1, 218.3
- carbamoyl: NC(=O)C(N)C(=O)NCc1ccccc1, NC(=O)C([NH3+])C(=O)NCc1ccccc1, 219.1
- acetoxy: CC(=O)OC(N)C(=O)NCc1ccccc1, CC(=O)OC([NH3+])C(=O)NCc1ccccc1, 219.9
- mercapto: NC(S)C(=O)NCc1ccccc1, [NH3+]C(S)C(=O)NCc1ccccc1, 220.1
- methoxy: COC(N)C(=O)NCc1ccccc1, COC([NH3+])C(=O)NCc1ccccc1, 221.4
- ethynyl: C#CC(N)C(=O)NCc1ccccc1, C#CC([NH3+])C(=O)NCc1ccccc1, 222.5
- amino: NC(N)C(=O)NCc1ccccc1, NC([NH3+])C(=O)NCc1ccccc1, 223.6
- methyl: CC(N)C(=O)NCc1ccccc1, CC([NH3+])C(=O)NCc1ccccc1, 224.0
- hydroxymethyl: NC(CO)C(=O)NCc1ccccc1, [NH3+]C(CO)C(=O)NCc1ccccc1, 224.4
- methoxycarbonyl: COC(=O)C(N)C(=O)NCc1ccccc1, COC(=O)C([NH3+])C(=O)NCc1ccccc1, 226.3
- dimethylamino: CN(C)C(N)C(=O)NCc1ccccc1, CN(C)C([NH3+])C(=O)NCc1ccccc1, 226.7
- tert-butyl: CC(C)(C)C(N)C(=O)NCc1ccccc1, CC(C)(C)C([NH3+])C(=O)NCc1ccccc1, 228.0
- cyclopropyl: NC(C(=O)NCc1ccccc1)C1CC1, [NH3+]C(C(=O)NCc1ccccc1)C1CC1, 228.6
- phenyl: NC(C(=O)NCc1ccccc1)c1ccccc1, [NH3+]C(C(=O)NCc1ccccc1)c1ccccc1, 229.1
- 2-hydroxyethyl: NC(CCO)C(=O)NCc1ccccc1, [NH3+]C(CCO)C(=O)NCc1ccccc1, 230.7